Vibrations (calculated, isolated molecules, harmonic)

NS(=O)(=O)COc1c[nH]nc1C#Cc1nnn[nH]1, C7H7N7O3S:

Frequencies (harmonic, cm-1): 39, 57, 69, 72, 91, 110, 132, 155, 184, 191, 255, 295, 305, 342, 354, 380, 419, 457, 490, 500, 509, 524, 547, 571, 583, 654, 678, 689, 732, 738, 750, 780, 795, 807, 922, 944, 987, 1006, 1066, 1077, 1078, 1085, 1099, 1115, 1170, 1193, 1245, 1248, 1278, 1331, 1361, 1363, 1386, 1412, 1418, 1456, 1483, 1516, 1578, 1600, 1608, 2311, 3067, 3147, 3278, 3523, 3540, 3656, 3677
Zero-point energy: 106.5 kcal/mol
Entropy at 298.15 K (vibrations below 60 cm^-1 counted as 60): 534.3 J/(mol K)
Rotational constants (GHz): 0.543, 0.293, 0.207

Fc1ccc(/C=C/C=C/C=C/S)cc1, C12H11FS:

Frequencies (harmonic, cm-1): 22, 39, 44, 88, 122, 157, 181, 209, 248, 254, 287, 345, 376, 403, 420, 424, 445, 525, 542, 584, 647, 721, 789, 790, 806, 824, 832, 863, 870, 892, 929, 954, 964, 970, 974, 1016, 1032, 1113, 1162, 1172, 1179, 1216, 1239, 1270, 1277, 1311, 1318, 1324, 1325, 1338, 1373, 1446, 1550, 1612, 1636, 1651, 1663, 1675, 2704, 3140, 3141, 3143, 3150, 3156, 3173, 3182, 3196, 3216, 3217
Zero-point energy: 119.9 kcal/mol
Entropy at 298.15 K (vibrations below 60 cm^-1 counted as 60): 492.3 J/(mol K)
Rotational constants (GHz): 3.941, 0.126, 0.122

Fc1ccc(/C=C/C=C/C=C\S)cc1, C12H11FS:

Frequencies (harmonic, cm-1): 16, 40, 45, 69, 92, 115, 160, 193, 236, 261, 282, 363, 393, 421, 424, 474, 497, 527, 557, 621, 647, 709, 725, 756, 796, 822, 827, 859, 870, 892, 928, 952, 964, 974, 980, 1013, 1032, 1108, 1114, 1172, 1179, 1208, 1235, 1259, 1272, 1310, 1324, 1326, 1336, 1350, 1396, 1446, 1550, 1603, 1635, 1650, 1663, 1674, 2731, 3140, 3142, 3144, 3157, 3167, 3182, 3197, 3211, 3216, 3217
Zero-point energy: 119.9 kcal/mol
Entropy at 298.15 K (vibrations below 60 cm^-1 counted as 60): 500.1 J/(mol K)
Rotational constants (GHz): 2.248, 0.148, 0.139

NC(=O)[C@H]1CC[C@H](OC(F)(F)F)[C@H]1[C@@H](O)c1[nH]nnc1Cl, C10H12ClF3N4O3:

Frequencies (harmonic, cm-1): 19, 23, 28, 49, 70, 79, 89, 138, 161, 179, 191, 218, 223, 250, 280, 287, 308, 327, 361, 405, 431, 436, 464, 481, 526, 554, 580, 586, 629, 638, 639, 662, 680, 693, 721, 732, 760, 791, 813, 835, 892, 905, 923, 953, 992, 1008, 1024, 1049, 1073, 1102, 1110, 1124, 1148, 1155, 1172, 1192, 1200, 1216, 1223, 1261, 1276, 1286, 1294, 1304, 1319, 1320, 1328, 1337, 1350, 1355, 1374, 1390, 1440, 1455, 1470, 1496, 1502, 1513, 1602, 1636, 1730, 3046, 3053, 3058, 3064, 3081, 3092, 3122, 3134, 3545, 3590, 3642, 3725
Zero-point energy: 152.9 kcal/mol
Entropy at 298.15 K (vibrations below 60 cm^-1 counted as 60): 590.6 J/(mol K)
Rotational constants (GHz): 0.475, 0.183, 0.170

CCO[C@]1(/N=C/c2ccc3nnccc3c2)CCO1, C14H15N3O2:

Frequencies (harmonic, cm-1): 22, 37, 56, 62, 73, 86, 129, 170, 178, 186, 218, 251, 262, 324, 361, 364, 388, 412, 465, 480, 527, 538, 557, 562, 619, 649, 678, 754, 784, 790, 803, 824, 830, 836, 868, 873, 894, 906, 932, 978, 983, 990, 992, 1004, 1011, 1019, 1045, 1073, 1102, 1110, 1144, 1160, 1168, 1180, 1190, 1208, 1215, 1228, 1253, 1279, 1287, 1306, 1309, 1313, 1352, 1369, 1404, 1410, 1434, 1440, 1484, 1493, 1495, 1510, 1521, 1533, 1535, 1593, 1621, 1671, 1694, 3030, 3050, 3067, 3074, 3084, 3109, 3122, 3131, 3137, 3169, 3180, 3188, 3204, 3212, 3218
Zero-point energy: 171.3 kcal/mol
Entropy at 298.15 K (vibrations below 60 cm^-1 counted as 60): 550.5 J/(mol K)
Rotational constants (GHz): 0.937, 0.153, 0.145